Enthalpies of isomers (calculated, isolated molecules, 298.15 K)

C4H8F2N2O2 (±1.9 kJ/mol)

{"isomer": "N[C@@H](O)C(=O)NCC(F)F", "relative_enthalpy_kj_per_mol": 0}
{"isomer": "NC[C@@H](CC(F)F)[N+](=O)[O-]", "relative_enthalpy_kj_per_mol": 304}
{"isomer": "N[C@@H](C(=O)NCO)C(F)F", "relative_enthalpy_kj_per_mol": 11}

C7H10N6O4S (±1.2 kJ/mol)

{"isomer": "C=C[C@@H](SC)N(C(=O)c1nnon1)[C@@H](N)[N+](=O)[O-]", "relative_enthalpy_kj_per_mol": 0}
{"isomer": "C=C[C@@H](SC)N(C(=O)c1nnon1)[C@H](N)[N+](=O)[O-]", "relative_enthalpy_kj_per_mol": 5}

C8H12O2 (±1.9 kJ/mol)

{"isomer": "C=C[C@@H](OC(C)=O)C1CC1", "relative_enthalpy_kj_per_mol": 62}
{"isomer": "C1CC([C@@H]2O[C@H]2[C@@H]2CO2)C1", "relative_enthalpy_kj_per_mol": 262}
{"isomer": "C=CCCC(=O)OCC=C", "relative_enthalpy_kj_per_mol": 53}
{"isomer": "C=CCOC(=O)CC1CC1", "relative_enthalpy_kj_per_mol": 81}
{"isomer": "C[C@@H]1COC(=O)[C@H]1C1CC1", "relative_enthalpy_kj_per_mol": 3}
{"isomer": "C=C[C@@H](C=O)C[C@@H](O)C=C", "relative_enthalpy_kj_per_mol": 111}
{"isomer": "C=CC[C@@H]1O[C@H]1CC(C)=O", "relative_enthalpy_kj_per_mol": 120}
{"isomer": "C=CC(C=C)OC(=O)CC", "relative_enthalpy_kj_per_mol": 45}
{"isomer": "CC(=O)[C@@H]1O[C@H]1C1CCC1", "relative_enthalpy_kj_per_mol": 138}
{"isomer": "O=C1C[C@@H](C2CCC2)CO1", "relative_enthalpy_kj_per_mol": 0}
{"isomer": "C=C(C)[C@@H]1O[C@@H]1CC(C)=O", "relative_enthalpy_kj_per_mol": 105}
{"isomer": "C=CCC[C@@H](C=C)C(=O)O", "relative_enthalpy_kj_per_mol": 14}

C6H11NO2 (±0.8 kJ/mol)

{"isomer": "OCC/C=N/C[C@@H]1CO1", "relative_enthalpy_kj_per_mol": 0}
{"isomer": "OCC/C=N\\C[C@@H]1CO1", "relative_enthalpy_kj_per_mol": 13}

C6H6S (±0.7 kJ/mol)

{"isomer": "C#C/C=C\\C=C/S", "relative_enthalpy_kj_per_mol": 2}
{"isomer": "C#C/C=C/C=C/S", "relative_enthalpy_kj_per_mol": 2}
{"isomer": "C#C/C=C/C=C\\S", "relative_enthalpy_kj_per_mol": 3}
{"isomer": "C#C/C=C\\C=C\\S", "relative_enthalpy_kj_per_mol": 0}

C13H15ClO (±1 kJ/mol)

{"isomer": "C=C[C@@H](Cc1ccccc1)O/C=C/CCl", "relative_enthalpy_kj_per_mol": 1}
{"isomer": "C=C[C@@H](Cc1ccccc1)O/C=C\\CCl", "relative_enthalpy_kj_per_mol": 0}

C13H24N2O2 (±1.1 kJ/mol)

{"isomer": "CC(C)[C@@]12CCCC[C@@]1(O/C=N\\O)CCCN2", "relative_enthalpy_kj_per_mol": 1}
{"isomer": "CC(C)[C@@]12CCCC[C@]1(O/C=N/O)CCCN2", "relative_enthalpy_kj_per_mol": 16}
{"isomer": "CC(C)[C@@]12CCCC[C@]1(O/C=N\\O)CCCN2", "relative_enthalpy_kj_per_mol": 0}
{"isomer": "CC(C)[C@@]12CCCC[C@@]1(O/C=N/O)CCCN2", "relative_enthalpy_kj_per_mol": 7}

C6H11NO2Si (±0.8 kJ/mol)

{"isomer": "CC(=O)NCC(=O)/C=C/[SiH3]", "relative_enthalpy_kj_per_mol": 3}
{"isomer": "CC(=O)NCC(=O)/C=C\\[SiH3]", "relative_enthalpy_kj_per_mol": 0}